Reaction enthalpies from bond strengths, calculated (isolated molecules, 298.15 K, bond dissociation enthalpies in kcal/mol, ±0.5 kcal/mol)

COCOc1cccc(S)c1 + hydrogen ([H][H]) → dimethyl ether (COC) + Oc1cccc(S)c1: ΔH -10.2 kcal/mol
  broken: C-O in COCOc1cccc(S)c1 69.6, H-H in hydrogen ([H][H]) 104.1
  formed: C-H in dimethyl ether (COC) 96.1, O-H in Oc1cccc(S)c1 87.8

O=S(=O)(O)CC(F)F + hydrogen chloride (Cl) → O=S(=O)(O)C(Cl)C(F)F + hydrogen ([H][H]): ΔH 23.6 kcal/mol
  broken: C-H in O=S(=O)(O)CC(F)F 104.6, Cl-H in hydrogen chloride (Cl) 103.0
  formed: C-Cl in O=S(=O)(O)C(Cl)C(F)F 79.9, H-H in hydrogen ([H][H]) 104.1

CCC(CN(C)C)C(=O)OC + ammonia (N) → CN(C)N + CCC(C)C(=O)OC: ΔH 22.9 kcal/mol
  broken: N-C in CCC(CN(C)C)C(=O)OC 80.3, N-H in ammonia (N) 107.2
  formed: N-N in CN(C)N 62.4, C-H in CCC(C)C(=O)OC 102.2